Bond dissociation enthalpy by substituent, calculated (isolated molecules, 298.15 K, ±0.5 kcal/mol):

substituent                molecule                   product                          bond dissociation enthalpy (kcal/mol)
trifluoromethoxy           C=C(O)COC(F)(F)F           C=[C]COC(F)(F)F + [OH]           110.5
benzyl                     C=C(O)CCc1ccccc1           C=[C]CCc1ccccc1 + [OH]           109.7
methoxycarbonyl            C=C(O)CC(=O)OC             C=[C]CC(=O)OC + [OH]             111.9
ethyl                      C=C(O)CCC                  C=[C]CCC + [OH]                  109.5
4-(trifluoromethyl)phenyl  C=C(O)Cc1ccc(C(F)(F)F)cc1  C=[C]Cc1ccc(C(F)(F)F)cc1 + [OH]  109.7
propargyl                  C#CCCC(=C)O                C#CCC[C]=C + [OH]                109.7
difluoromethyl             C=C(O)CC(F)F               C=[C]CC(F)F + [OH]               110.3
fluoro                     C=C(O)CF                   C=[C]CF + [OH]                   109.9
2-furyl                    C=C(O)Cc1ccco1             C=[C]Cc1ccco1 + [OH]             109.8
4-pyridyl                  C=C(O)Cc1ccncc1            C=[C]Cc1ccncc1 + [OH]            109.7
phenyl                     C=C(O)Cc1ccccc1            C=[C]Cc1ccccc1 + [OH]            109.6
2-thienyl                  C=C(O)Cc1cccs1             C=[C]Cc1cccs1 + [OH]             109.9
tert-butyl                 C=C(O)CC(C)(C)C            C=[C]CC(C)(C)C + [OH]            108.2
bromo                      C=C(O)CBr                  C=[C]CBr + [OH]                  107.3
4-chlorophenyl             C=C(O)Cc1ccc(Cl)cc1        C=[C]Cc1ccc(Cl)cc1 + [OH]        109.7
silyl                      C=C(O)C[SiH3]              C=[C]C[SiH3] + [OH]              108.5
2-hydroxyethyl             C=C(O)CCCO                 C=[C]CCCO + [OH]                 110.5
carboxymethyl              C=C(O)CCC(=O)O             C=[C]CCC(=O)O + [OH]             111.4
chloro                     C=C(O)CCl                  C=[C]CCl + [OH]                  108.5
trifluoromethyl            C=C(O)CC(F)(F)F            C=[C]CC(F)(F)F + [OH]            109.4

substituent                molecule                  product                          bond dissociation enthalpy (kcal/mol)
methoxycarbonyl            C=C(C)C(=O)OC             C=[C]C(=O)OC + [CH3]             103.4
difluoromethyl             C=C(C)C(F)F               C=[C]C(F)F + [CH3]               104.2
fluoro                     C=C(C)F                   C=[C]F + [CH3]                   106.5
4-cyanophenyl              C=C(C)c1ccc(C#N)cc1       C=[C]c1ccc(C#N)cc1 + [CH3]       92.5
ethyl                      C=C(C)CC                  C=[C]CC + [CH3]                  99.1
dimethylamino              C=C(C)N(C)C               C=[C]N(C)C + [CH3]               97.1
carboxymethyl              C=C(C)CC(=O)O             C=[C]CC(=O)O + [CH3]             100.6
acetamido                  C=C(C)NC(C)=O             C=[C]NC(C)=O + [CH3]             99.1
cyanomethyl                C=C(C)CC#N                C=[C]CC#N + [CH3]                101.8
silyl                      C=C(C)[SiH3]              C=[C][SiH3] + [CH3]              92.9
hydroxymethyl              C=C(C)CO                  C=[C]CO + [CH3]                  100.6
tert-butyl                 C=C(C)C(C)(C)C            C=[C]C(C)(C)C + [CH3]            97.1
trifluoromethyl            C=C(C)C(F)(F)F            C=[C]C(F)(F)F + [CH3]            105.1
4-(trifluoromethyl)phenyl  C=C(C)c1ccc(C(F)(F)F)cc1  C=[C]c1ccc(C(F)(F)F)cc1 + [CH3]  93.3
methoxymethyl              C=C(C)COC                 C=[C]COC + [CH3]                 101.0
methoxy                    C=C(C)OC                  C=[C]OC + [CH3]                  103.1
trifluoromethoxy           C=C(C)OC(F)(F)F           C=[C]OC(F)(F)F + [CH3]           104.6
formyl                     C=C(C)C=O                 C=[C]C=O + [CH3]                 105.0
benzyl                     C=C(C)Cc1ccccc1           C=[C]Cc1ccccc1 + [CH3]           99.7
cyano                      C=C(C)C#N                 C=[C]C#N + [CH3]                 97.9

substituent                molecule                     product                                bond dissociation enthalpy (kcal/mol)
hydroxymethyl              O=C(CO)NCCO                  [NH]C(=O)CO + [CH2]CO                  98.8
benzyl                     O=C(CO)NCCc1ccccc1           [NH]C(=O)CO + [CH2]Cc1ccccc1           99.0
carboxy                    O=C(O)CNC(=O)CO              [CH2]C(=O)O + [NH]C(=O)CO              92.9
methyl                     CCNC(=O)CO                   [CH2]C + [NH]C(=O)CO                   96.8
trifluoromethyl            O=C(CO)NCC(F)(F)F            [NH]C(=O)CO + [CH2]C(F)(F)F            97.4
chloro                     O=C(CO)NCCl                  [NH]C(=O)CO + [CH2]Cl                  95.1
4-(trifluoromethyl)phenyl  O=C(CO)NCc1ccc(C(F)(F)F)cc1  [NH]C(=O)CO + [CH2]c1ccc(C(F)(F)F)cc1  84.2
4-pyridyl                  O=C(CO)NCc1ccncc1            [NH]C(=O)CO + [CH2]c1ccncc1            84.8
hydroxy                    O=C(CO)NCO                   [NH]C(=O)CO + [CH2]O                   98.6
ethyl                      CCCNC(=O)CO                  [CH2]CC + [NH]C(=O)CO                  97.3
mercapto                   O=C(CO)NCS                   [NH]C(=O)CO + [CH2]S                   91.0
dimethylamino              CN(C)CNC(=O)CO               [CH2]N(C)C + [NH]C(=O)CO               91.5
fluoro                     O=C(CO)NCF                   [NH]C(=O)CO + [CH2]F                   101.5
aminomethyl                NCCNC(=O)CO                  [CH2]CN + [NH]C(=O)CO                  99.5
tert-butyl                 CC(C)(C)CNC(=O)CO            [CH2]C(C)(C)C + [NH]C(=O)CO            98.6
acetyl                     CC(=O)CNC(=O)CO              [CH2]C(C)=O + [NH]C(=O)CO              92.7
cyclopropyl                O=C(CO)NCC1CC1               [NH]C(=O)CO + [CH2]C1CC1               94.6
methoxy                    COCNC(=O)CO                  [CH2]OC + [NH]C(=O)CO                  97.2
methoxycarbonyl            COC(=O)CNC(=O)CO             [CH2]C(=O)OC + [NH]C(=O)CO             93.4
cyano                      N#CCNC(=O)CO                 [CH2]C#N + [NH]C(=O)CO                 85.6